Geometry and vibrations of COC(Cc1ccc([N+](=O)[O-])cc1)(OC)C(C)=O, C12H15NO5, computed (gas phase, Å, at the energy minimum):

Vibrational wavenumbers, cm⁻¹: 27, 38, 47, 55, 67, 100, 119, 134, 161, 167, 170, 183, 196, 239, 260, 298, 313, 355, 387, 389, 418, 421, 464, 485, 528, 532, 608, 641, 656, 664, 706, 717, 774, 823, 850, 866, 873, 880, 967, 985, 998, 1002, 1033, 1036, 1062, 1109, 1115, 1127, 1134, 1176, 1185, 1188, 1199, 1204, 1226, 1235, 1244, 1301, 1337, 1347, 1350, 1386, 1396, 1447, 1463, 1470, 1472, 1476, 1486, 1504, 1508, 1518, 1530, 1537, 1585, 1650, 1655, 1779, 3032, 3035, 3050, 3076, 3103, 3105, 3123, 3132, 3152, 3154, 3167, 3192, 3199, 3234, 3234
Zero-point energy: 688.0 kJ/mol
Entropy at 298.15 K (vibrations below 60 cm^-1 counted as 60): 576.0 J/(mol K)
Rotational constants (GHz): 0.968, 0.221, 0.204

33
C12H15NO5
H 3.468 -2.222 -0.155
C -0.153 -1.463 -1.270
C 2.461 -1.991 -0.464
C 0.260 -2.778 -1.115
H -2.162 3.032 1.372
O 3.166 -4.591 -0.191
O 1.197 -5.292 -0.760
O -0.746 2.870 -0.145
H -1.617 4.533 0.592
H -1.169 -1.263 -1.581
H -3.569 0.412 -0.262
H 0.764 0.213 3.109
H -0.381 1.158 -2.023
C -0.503 1.516 0.085
H -2.441 0.640 -1.610
H -0.554 3.706 1.747
O -1.689 0.800 0.333
C 0.260 1.025 -1.152
C 0.399 1.300 1.328
C -0.004 0.274 2.344
C 1.564 -3.017 -0.711
H 1.113 1.691 -1.263
H -3.006 2.044 -0.690
C -1.301 3.564 0.966
H -0.403 -3.609 -1.299
H -0.144 -0.691 1.858
H 2.709 0.135 -0.429
C 0.720 -0.401 -1.028
O 1.413 1.953 1.415
C 2.027 -0.681 -0.626
C -2.725 0.994 -0.617
N 2.010 -4.405 -0.541
H -0.964 0.545 2.781